Conformers of NC[C@@]12CCCNC[C@@]1(S(N)(=O)=O)CCC[C@@H]2F, calculated (gas phase, atoms numbered as in the SMILES, hydrogens last, from a machine-learned potential, ±0.004 eV)

conformer: shape, ΔE (eV)
1: H19-N1-C2-C3 -157°; N1-C2-C3-C4 64°; C8-C9-S10-N11 37°; C9-S10-N11-H32 -84°; C2 on C3 axial; C4 on C3 equatorial; C8 on C9 equatorial; S10 on C9 axial; F18 on C17 axial; hydrogen bond N11-H···N7 2.21 Å, 0.000
2: H19-N1-C2-C3 -78°; N1-C2-C3-C4 56°; C8-C9-S10-N11 163°; C9-S10-N11-H32 -147°; C2 on C3 axial; C4 on C3 equatorial; C8 on C9 equatorial; S10 on C9 axial; F18 on C17 axial, 0.005
3: H19-N1-C2-C3 68°; N1-C2-C3-C4 63°; C8-C9-S10-N11 150°; C9-S10-N11-H32 97°; C2 on C3 axial; C4 on C3 equatorial; C8 on C9 equatorial; S10 on C9 axial; F18 on C17 axial, 0.039
4: H19-N1-C2-C3 -73°; N1-C2-C3-C4 59°; C8-C9-S10-N11 159°; C9-S10-N11-H32 -146°; C2 on C3 axial; C4 on C3 equatorial; C8 on C9 equatorial; S10 on C9 axial; F18 on C17 axial, 0.043
5: H19-N1-C2-C3 62°; N1-C2-C3-C4 54°; C8-C9-S10-N11 163°; C9-S10-N11-H32 87°; C2 on C3 axial; C4 on C3 equatorial; C8 on C9 equatorial; S10 on C9 axial; F18 on C17 axial, 0.059